## Enthalpies of isomers, computed (gas phase, 298.15 K)

### C6H11NO2 (±0.4 kcal/mol)

isomer: relative enthalpy (kcal/mol)
- CC[C@H](CC=O)C(N)=O: 0.0
- CC(=O)N[C@H](C)CC=O: 3.2
- CC[C@H](C=O)NC(C)=O: 3.7
- CC(=O)NCCCC=O: 4.9
- CC(=O)C[C@H](N)CC=O: 17.1
- CC(=O)C[C@H](C=O)CN: 18.1
- CC(=O)[C@H](CN)CC=O: 18.7
- NC[C@H](C=O)C[C@@H]1CO1: 47.9

### C7H10O2 (±0.19 kcal/mol)

- C=C[C@H]1CC[C@H](O)C1=O: 0.0
- C=C[C@H]1CC[C@@H](O)C1=O: 0.9

### C4H6O4 (±0.4 kcal/mol)

- CC(C(=O)O)C(=O)O: 0.0
- O=COCCC(=O)O: 12.3
- CC(=O)COC(=O)O: 14.7
- CC(=O)OCOC=O: 19.2
- O=C(O)CC(=O)CO: 19.4
- O=C1O[C@H](O)C[C@H]1O: 20.1
- O=C[C@H](CO)C(=O)O: 24.6
- COC(=O)COC=O: 25.2
- COC(=O)OCC=O: 32.7
- O=CCOCC(=O)O: 37.4
- O=C(O)OC[C@H]1CO1: 43.1
- COOC(=O)CC=O: 93.9

### C5H10O2 (±0.17 kcal/mol)

- C/C=C(\O)CCO: 0.0
- C/C=C(/O)CCO: 2.2

### C8H10O6 (±0.2 kcal/mol)

- O=C(O)CCC(=O)/C=C(\O)CC(=O)O: 0.0
- O=C(O)CCC(=O)/C=C(/O)CC(=O)O: 7.5

### C9H18OSi (±0.5 kcal/mol)

- CC(=O)C[C@H]1C[C@@H]1[Si](C)(C)C: 0.0
- C[Si](C)(C)[C@H]1C[C@@H]1/C=C/CO: 17.9
- CO[C@H]1C[C@H]1/C=C/[Si](C)(C)C: 28.2
- C[Si](C)(C)[C@H]1O[C@@H]1C1CCC1: 28.7

### C12H10N2O2 (±0.7 kcal/mol)

- CC(=O)c1ccc2ccc(C(N)=O)nc2c1: 0.0
- O=C(O)c1cnc(Cc2ccccc2)nc1: 12.7
- CC(=O)Oc1nccc(-c2ccccc2)n1: 15.5
- N#CCCC(=O)OCc1ccc(C#N)cc1: 29.5
- O=Cc1ncccc1[C@H](O)c1cccnc1: 39.7
- CC#C[C@H]1C(=O)NC(=O)[C@@H]1c1ccncc1: 45.1
- COC(=O)/C=C/C=N/c1ccc(C#N)cc1: 47.4
- CC#C[C@H](Nc1ccc(C#N)cc1)C(=O)O: 57.8
- N#Cc1ccc(-c2cc(CCO)no2)cc1: 60.3
- Cc1ccc(-c2ncccc2[N+](=O)[O-])cc1: 89.0
- O=[N+]([O-])c1cccnc1Cc1ccccc1: 90.1
- N#CCC1=C[C@H](c2ccc([N+](=O)[O-])cc2)C1: 122.9

### C5H9NO2 (±0.18 kcal/mol)

- N[C@H](O)/C=C/[C@H]1CO1: 0.0
- N[C@H](O)/C=C/[C@@H]1CO1: 0.4
- N[C@H](O)/C=C\[C@H]1CO1: 0.7
- N[C@H](O)/C=C\[C@@H]1CO1: 1.3